A relaxed molecule, calculated positions (bohr). Atoms in the order of the SMILES, hydrogens last

C=CC/C=C\C=C\CN

Double bonds: C1=C2, C4=C5, C6=C7

C4=C5 Z: C3 and C6 on the same side
C6=C7 E: C5 and C8 on opposite sides

| atom | x (bohr) | y (bohr) | z (bohr) |
| --- | --- | --- | --- |
| C1 | 5.075 | 3.365 | -2.132 |
| C2 | 2.939 | 4.166 | -3.196 |
| C3 | 0.396 | 4.240 | -1.924 |
| C4 | 0.477 | 3.768 | 0.864 |
| C5 | -0.310 | 1.675 | 2.059 |
| C6 | -1.359 | -0.569 | 0.872 |
| C7 | -2.168 | -2.579 | 2.183 |
| C8 | -3.248 | -4.902 | 0.996 |
| N9 | -1.858 | -7.132 | 1.858 |
| H10 | 6.830 | 3.364 | -3.177 |
| H11 | 5.116 | 2.687 | -0.205 |
| H12 | 2.977 | 4.820 | -5.138 |
| H13 | -0.434 | 6.103 | -2.259 |
| H14 | -0.858 | 2.901 | -2.866 |
| H15 | 1.274 | 5.276 | 1.997 |
| H16 | -0.153 | 1.611 | 4.101 |
| H17 | -1.479 | -0.619 | -1.173 |
| H18 | -2.029 | -2.590 | 4.229 |
| H19 | -5.206 | -5.132 | 1.607 |
| H20 | -3.271 | -4.663 | -1.060 |
| H21 | -2.654 | -8.723 | 1.161 |
| H22 | -0.064 | -7.071 | 1.204 |